**Calculated conformers (gas phase, atoms numbered as in the SMILES, hydrogens last, machine-learned potential, ±0.004 eV)**

OCC[C@@H]1CCSCC[C@@H]2CSCC[C@@H]12:

conformer: shape | relative energy (eV)
1: H16-O1-C2-C3 63°; O1-C2-C3-C4 -62°; C2-C3-C4-C5 -53° | 0.000
2: H16-O1-C2-C3 58°; O1-C2-C3-C4 -176°; C2-C3-C4-C5 -53° | 0.008
3: H16-O1-C2-C3 65°; O1-C2-C3-C4 56°; C2-C3-C4-C5 -136° | 0.048
4: H16-O1-C2-C3 -78°; O1-C2-C3-C4 56°; C2-C3-C4-C5 64° | 0.072
5: H16-O1-C2-C3 177°; O1-C2-C3-C4 175°; C2-C3-C4-C5 66°; C9 on C10 equatorial; C4 on C15 equatorial | 0.112

OCC[C@@H]1CCSCC[C@@H]2CSCC[C@H]12:

1: H16-O1-C2-C3 61°; O1-C2-C3-C4 -175°; C2-C3-C4-C5 -53°; C9 on C10 axial; C4 on C15 equatorial | 0.000
2: H16-O1-C2-C3 74°; O1-C2-C3-C4 76°; C2-C3-C4-C5 -61°; C9 on C10 axial; C4 on C15 equatorial | 0.034
3: H16-O1-C2-C3 -61°; O1-C2-C3-C4 178°; C2-C3-C4-C5 -129°; C9 on C10 axial; C4 on C15 equatorial | 0.075
4: H16-O1-C2-C3 -71°; O1-C2-C3-C4 66°; C2-C3-C4-C5 -125°; C9 on C10 axial; C4 on C15 equatorial | 0.091
5: H16-O1-C2-C3 -176°; O1-C2-C3-C4 -58°; C2-C3-C4-C5 -62° | 0.105